**Bond strengths, calculated (isolated molecules, 298.15 K, some bonds left out, ±2 kJ/mol)**

C#CN1CCC(F)CC1:

bond,radicals formed,bond dissociation enthalpy (kJ/mol)
C-F,C#CN1CC[CH]CC1 + [F] (fluorine atom),481.9
C-N,[C]#C + FC1CC[N]CC1,480.6
C-H,[C]#CN1CCC(F)CC1 + [H] (hydrogen atom),473.4
C-H,C#CN1C[CH]C(F)CC1 + [H] (hydrogen atom),426.2
C-H,C#CN1CC[C](F)CC1 + [H] (hydrogen atom),413.6
C-H,C#CN1[CH]CC(F)CC1 + [H] (hydrogen atom),394.3

CC(=O)OCCc1cccc(S(C)(=O)=O)c1:

bond,radicals formed,bond dissociation enthalpy (kJ/mol)
C-H,CC(=O)OCCc1cc[c]c(S(C)(=O)=O)c1 + [H] (hydrogen atom),481.4
C-H,CC(=O)OCCc1[c]c(S(C)(=O)=O)ccc1 + [H] (hydrogen atom),477.5
C-H,CC(=O)OCCc1c[c]cc(S(C)(=O)=O)c1 + [H] (hydrogen atom),473.3
C-H,CC(=O)OCCc1[c]ccc(S(C)(=O)=O)c1 + [H] (hydrogen atom),472.6
C-C,[CH2]COC(C)=O + CS(=O)(=O)c1c[c]ccc1,444.0
C-H,[CH2]S(=O)(=O)c1cccc(CCOC(C)=O)c1 + [H] (hydrogen atom),435.7
C-O,C[C]=O (acetyl radical) + CS(=O)(=O)c1cccc(CC[O])c1,424.5
C-H,CC(=O)O[CH]Cc1cccc(S(C)(=O)=O)c1 + [H] (hydrogen atom),413.7
C-H,[CH2]C(=O)OCCc1cccc(S(C)(=O)=O)c1 + [H] (hydrogen atom),413.3
C-C,[CH3] (methyl radical) + CS(=O)(=O)c1cccc(CCO[C]=O)c1,398.0
C-O,CC([O])=O + [CH2]Cc1cccc(S(C)(=O)=O)c1,380.9
C-H,CC(=O)OC[CH]c1cccc(S(C)(=O)=O)c1 + [H] (hydrogen atom),380.7
C-S,CC(=O)OCCc1c[c]ccc1 + C[S](=O)=O,353.1
C-C,[CH2]OC(C)=O + [CH2]c1cccc(S(C)(=O)=O)c1,332.1
C-S,CC(=O)OCCc1cccc([S](=O)=O)c1 + [CH3] (methyl radical),301.3

OCC1CCCCCS1:

bond,radicals formed,bond dissociation enthalpy (kJ/mol)
O-H,[O]CC1CCCCCS1 + [H] (hydrogen atom),447.5
C-H,OCC1CCC[CH]CS1 + [H] (hydrogen atom),408.1
C-H,OCC1CC[CH]CCS1 + [H] (hydrogen atom),406.3
C-H,OCC1C[CH]CCCS1 + [H] (hydrogen atom),404.2
C-O,[OH] (hydroxyl radical) + [CH2]C1CCCCCS1,401.0
C-H,OCC1[CH]CCCCS1 + [H] (hydrogen atom),400.8
C-H,O[CH]C1CCCCCS1 + [H] (hydrogen atom),394.4
C-H,OCC1CCCC[CH]S1 + [H] (hydrogen atom),391.1
C-H,OC[C]1CCCCCS1 + [H] (hydrogen atom),385.7
C-C,[CH2]O + [CH]1CCCCCS1,335.4

CSC1CCC1=O:

bond,radicals formed,bond dissociation enthalpy (kJ/mol)
C-H,CSC1[CH]CC1=O + [H] (hydrogen atom),422.4
C-H,[CH2]SC1CCC1=O + [H] (hydrogen atom),396.8
C-H,CSC1C[CH]C1=O + [H] (hydrogen atom),392.7
C-H,CS[C]1CCC1=O + [H] (hydrogen atom),339.5
C-S,[CH3] (methyl radical) + O=C1CCC1[S],311.1
C-S,C[S] + O=C1[CH]CC1,281.1

CS(=O)N(C(=O)O)c1cccs1:

bond,radicals formed,bond dissociation enthalpy (kJ/mol)
C-H,CS(=O)N(C(=O)O)c1[c]ccs1 + [H] (hydrogen atom),489.6
C-H,CS(=O)N(C(=O)O)c1cc[c]s1 + [H] (hydrogen atom),489.2
C-H,CS(=O)N(C(=O)O)c1c[c]cs1 + [H] (hydrogen atom),484.7
C-O,CS(=O)N([C]=O)c1cccs1 + [OH] (hydroxyl radical),446.0
C-H,[CH2]S(=O)N(C(=O)O)c1cccs1 + [H] (hydrogen atom),430.1
C-N,CS(=O)[N]C(=O)O + [c]1cccs1,402.7
C-N,CS(=O)[N]c1cccs1 + O=[C]O,293.3
C-S,[CH3] (methyl radical) + O=[S]N(C(=O)O)c1cccs1,231.7
N-S,C[S]=O + O=C(O)[N]c1cccs1,137.6

O=C(O)OCCF:

bond,radicals formed,bond dissociation enthalpy (kJ/mol)
C-F,[CH2]COC(=O)O + [F] (fluorine atom),470.1
C-O,O=[C]OCCF + [OH] (hydroxyl radical),469.9
O-H,[O]C(=O)OCCF + [H] (hydrogen atom),463.8
C-O,O=[C]O + [O]CCF,426.8
C-H,O=C(O)OC[CH]F + [H] (hydrogen atom),415.9
C-H,O=C(O)O[CH]CF + [H] (hydrogen atom),412.1
C-C,[CH2]OC(=O)O + [CH2]F,381.7
C-O,[O]C(=O)O + [CH2]CF,374.4

CC(=O)NC=NOC(=O)Cc1ccco1:

bond,radicals formed,bond dissociation enthalpy (kJ/mol)
C-H,CC(=O)NC=NOC(=O)Cc1c[c]co1 + [H] (hydrogen atom),502.8
C-H,CC(=O)NC=NOC(=O)Cc1[c]cco1 + [H] (hydrogen atom),502.2
C-H,CC(=O)NC=NOC(=O)Cc1cc[c]o1 + [H] (hydrogen atom),501.4
C-H,CC(=O)N[C]=NOC(=O)Cc1ccco1 + [H] (hydrogen atom),464.9
C-N,CC([NH])=O + [CH]=NOC(=O)Cc1ccco1,462.1
C-C,[CH2]C(=O)ON=CNC(C)=O + [c]1ccco1,446.7
N-H,CC(=O)[N]C=NOC(=O)Cc1ccco1 + [H] (hydrogen atom),432.2
C-H,[CH2]C(=O)NC=NOC(=O)Cc1ccco1 + [H] (hydrogen atom),411.4
C-C,[CH3] (methyl radical) + O=[C]NC=NOC(=O)Cc1ccco1,380.2
C-N,C[C]=O (acetyl radical) + [NH]C=NOC(=O)Cc1ccco1,368.3
C-H,CC(=O)NC=NOC(=O)[CH]c1ccco1 + [H] (hydrogen atom),336.2
C-O,CC(=O)NC=N[O] + O=[C]Cc1ccco1,330.6
C-C,CC(=O)NC=NO[C]=O + [CH2]c1ccco1,316.5
N-O,CC(=O)NC=[N] + [O]C(=O)Cc1ccco1,233.5

CC(O)CCC(N)=O:

bond,radicals formed,bond dissociation enthalpy (kJ/mol)
N-H,CC(O)CCC([NH])=O + [H] (hydrogen atom),472.7
O-H,CC([O])CCC(N)=O + [H] (hydrogen atom),444.8
C-H,[CH2]C(O)CCC(N)=O + [H] (hydrogen atom),430.0
C-N,CC(O)CC[C]=O + [NH2] (amino radical),417.7
C-H,CC(O)[CH]CC(N)=O + [H] (hydrogen atom),414.7
C-O,C[CH]CCC(N)=O + [OH] (hydroxyl radical),410.2
C-H,CC(O)C[CH]C(N)=O + [H] (hydrogen atom),394.2
C-H,C[C](O)CCC(N)=O + [H] (hydrogen atom),385.0
C-C,[CH2]C(C)O + [CH2]C(N)=O,372.7
C-C,[CH2]CC(C)O + N[C]=O,371.5
C-C,C[CH]O + [CH2]CC(N)=O,370.8
C-C,[CH3] (methyl radical) + NC(=O)CC[CH]O,353.7